Enthalpies of homolysis, computed (gas phase, 298.15 K, machine-learned potential, ±0.5 kcal/mol)

C#CCC(=O)OCC(C)(C)C

| bond | radicals formed | enthalpy of homolysis (kcal/mol) |
| --- | --- | --- |
| C-H | [C]#CCC(=O)OCC(C)(C)C + [H] | 133.7 |
| C-C | [C]#C + [CH2]C(=O)OCC(C)(C)C | 118.8 |
| C-H | C#CCC(=O)OCC([CH2])(C)C + [H] | 102.5 |
| C-O | C#CC[C]=O + CC(C)(C)C[O] | 99.4 |
| C-H | C#CCC(=O)O[CH]C(C)(C)C + [H] | 99.0 |
| C-O | C#CCC([O])=O + [CH2]C(C)(C)C | 91.2 |
| C-C | C#CCC(=O)O[CH2] + C[C](C)C | 88.0 |
| C-C | C#CCC(=O)OC[C](C)C + [CH3] | 87.7 |
| C-H | C#C[CH]C(=O)OCC(C)(C)C + [H] | 85.8 |
| C-C | C#C[CH2] + CC(C)(C)CO[C]=O | 79.6 |

C#CCC(=O)OCCC=C

| bond | radicals formed | enthalpy of homolysis (kcal/mol) |
| --- | --- | --- |
| C-H | [C]#CCC(=O)OCCC=C + [H] | 133.7 |
| C-C | [C]#C + [CH2]C(=O)OCCC=C | 119.0 |
| C-H | [CH]=CCCOC(=O)CC#C + [H] | 111.3 |
| C-H | C#CCC(=O)OCC[C]=C + [H] | 108.4 |
| C-C | C#CCC(=O)OC[CH2] + [CH]=C | 101.4 |
| C-O | C#CC[C]=O + C=CCC[O] | 100.1 |
| C-H | C#CCC(=O)O[CH]CC=C + [H] | 98.7 |
| C-O | C#CCC([O])=O + [CH2]CC=C | 90.3 |
| C-H | C#CCC(=O)OC[CH]C=C + [H] | 86.9 |
| C-H | C#C[CH]C(=O)OCCC=C + [H] | 86.1 |
| C-C | C#C[CH2] + C=CCCO[C]=O | 80.0 |
| C-C | C#CCC(=O)O[CH2] + [CH2]C=C | 75.4 |

C#CCC(=O)OCCN

| bond | radicals formed | enthalpy of homolysis (kcal/mol) |
| --- | --- | --- |
| C-H | [C]#CCC(=O)OCCN + [H] | 133.7 |
| C-C | [C]#C + [CH2]C(=O)OCCN | 118.8 |
| N-H | C#CCC(=O)OCC[NH] + [H] | 101.2 |
| C-O | C#CC[C]=O + NCC[O] | 99.9 |
| C-H | C#CCC(=O)O[CH]CN + [H] | 98.6 |
| C-O | C#CCC([O])=O + [CH2]CN | 90.8 |
| C-H | C#CCC(=O)OC[CH]N + [H] | 89.1 |
| C-N | C#CCC(=O)OC[CH2] + [NH2] | 87.1 |
| C-H | C#C[CH]C(=O)OCCN + [H] | 86.3 |
| C-C | C#CCC(=O)O[CH2] + [CH2]N | 83.3 |
| C-C | C#C[CH2] + NCCO[C]=O | 79.6 |